A relaxed molecule: computed positions (Å); atoms in no particular order

atom x y z
Si1 -0.539 -1.099 2.105
H2 3.615 0.882 -0.111
C3 1.667 0.433 -0.787
H4 3.049 -0.862 0.133
H5 1.484 1.446 -1.137
H6 0.781 -1.727 1.893
H7 -1.586 -2.113 1.851
C8 0.560 -0.549 -1.023
C9 -0.827 0.368 0.953
H10 -3.300 2.530 2.145
H11 0.802 -1.480 -0.502
H12 0.259 0.044 -3.073
C13 -2.150 0.980 1.301
H14 -0.331 -1.578 -2.695
H15 -1.034 0.886 -1.123
H16 2.400 -0.957 -2.709
C17 2.841 0.136 -0.231
C18 0.480 -0.872 -2.514
O19 1.655 -1.490 -3.000
H20 -0.040 1.099 1.164
H21 -3.028 0.401 1.028
C22 -2.315 2.152 1.913
C23 -0.783 -0.005 -0.537
H24 -1.467 2.759 2.202
H25 -0.629 -0.643 3.505
H26 -1.564 -0.742 -0.750

SMILES: C=C[C@H](CO)C[C@H]([SiH3])C=C